**Computed bonds broken and formed (gas phase, 298.15 K, bond dissociation enthalpies in kcal/mol, ±0.5 kcal/mol)**

C=C(O)CC(=O)O + hydrogen peroxide (OO) → water (O) + C=C(O)CC(=O)OO: ΔH -4.0 kcal/mol
  broken: H-O in C=C(O)CC(=O)O 111.2, O-O in hydrogen peroxide (OO) 50.1
  formed: H-O in water (O) 118.6, O-O in C=C(O)CC(=O)OO 46.7